Bond strengths (calculated, isolated molecules, 298.15 K, machine-learned potential, ±0.5 kcal/mol)

C=COC(=O)CC(C)(C)C:

{"bond": "C-O", "radicals_formed": "[CH]=C (vinyl radical) + CC(C)(C)CC([O])=O", "bond_dissociation_enthalpy_kcal_per_mol": 99.9}
{"bond": "C-O", "radicals_formed": "C=C[O] + CC(C)(C)C[C]=O", "bond_dissociation_enthalpy_kcal_per_mol": 75.6}
{"bond": "C-C", "radicals_formed": "C=CO[C]=O + [CH2]C(C)(C)C", "bond_dissociation_enthalpy_kcal_per_mol": 94.0}
{"bond": "C-C", "radicals_formed": "[CH2]C(=O)OC=C + C[C](C)C (tert-butyl radical)", "bond_dissociation_enthalpy_kcal_per_mol": 82.8}
{"bond": "C-C", "radicals_formed": "C=COC(=O)C[C](C)C + [CH3] (methyl radical)", "bond_dissociation_enthalpy_kcal_per_mol": 86.8}
{"bond": "C-H", "radicals_formed": "[CH]=COC(=O)CC(C)(C)C + [H] (hydrogen atom)", "bond_dissociation_enthalpy_kcal_per_mol": 114.1}
{"bond": "C-H", "radicals_formed": "C=[C]OC(=O)CC(C)(C)C + [H] (hydrogen atom)", "bond_dissociation_enthalpy_kcal_per_mol": 112.7}
{"bond": "C-H", "radicals_formed": "C=COC(=O)[CH]C(C)(C)C + [H] (hydrogen atom)", "bond_dissociation_enthalpy_kcal_per_mol": 94.3}
{"bond": "C-H", "radicals_formed": "[CH2]C(C)(C)CC(=O)OC=C + [H] (hydrogen atom)", "bond_dissociation_enthalpy_kcal_per_mol": 102.8}

C=COC(=O)CC1CC1:

{"bond": "C-O", "radicals_formed": "[CH]=C (vinyl radical) + [O]C(=O)CC1CC1", "bond_dissociation_enthalpy_kcal_per_mol": 100.5}
{"bond": "C-O", "radicals_formed": "C=C[O] + O=[C]CC1CC1", "bond_dissociation_enthalpy_kcal_per_mol": 76.2}
{"bond": "C-C", "radicals_formed": "C=CO[C]=O + [CH2]C1CC1", "bond_dissociation_enthalpy_kcal_per_mol": 90.8}
{"bond": "C-C", "radicals_formed": "[CH2]C(=O)OC=C + [CH]1CC1", "bond_dissociation_enthalpy_kcal_per_mol": 94.5}
{"bond": "C-H", "radicals_formed": "[CH]=COC(=O)CC1CC1 + [H] (hydrogen atom)", "bond_dissociation_enthalpy_kcal_per_mol": 114.1}
{"bond": "C-H", "radicals_formed": "C=[C]OC(=O)CC1CC1 + [H] (hydrogen atom)", "bond_dissociation_enthalpy_kcal_per_mol": 112.8}
{"bond": "C-H", "radicals_formed": "C=COC(=O)[CH]C1CC1 + [H] (hydrogen atom)", "bond_dissociation_enthalpy_kcal_per_mol": 89.7}
{"bond": "C-H", "radicals_formed": "C=COC(=O)C[C]1CC1 + [H] (hydrogen atom)", "bond_dissociation_enthalpy_kcal_per_mol": 107.3}
{"bond": "C-H", "radicals_formed": "C=COC(=O)CC1[CH]C1 + [H] (hydrogen atom)", "bond_dissociation_enthalpy_kcal_per_mol": 109.2}

C=COC(=O)CC1CO1:

{"bond": "C-O", "radicals_formed": "[CH]=C (vinyl radical) + [O]C(=O)CC1CO1", "bond_dissociation_enthalpy_kcal_per_mol": 101.4}
{"bond": "C-O", "radicals_formed": "C=C[O] + O=[C]CC1CO1", "bond_dissociation_enthalpy_kcal_per_mol": 76.5}
{"bond": "C-C", "radicals_formed": "C=CO[C]=O + [CH2]C1CO1", "bond_dissociation_enthalpy_kcal_per_mol": 90.6}
{"bond": "C-C", "radicals_formed": "[CH2]C(=O)OC=C + [CH]1CO1", "bond_dissociation_enthalpy_kcal_per_mol": 91.4}
{"bond": "C-H", "radicals_formed": "[CH]=COC(=O)CC1CO1 + [H] (hydrogen atom)", "bond_dissociation_enthalpy_kcal_per_mol": 114.2}
{"bond": "C-H", "radicals_formed": "C=[C]OC(=O)CC1CO1 + [H] (hydrogen atom)", "bond_dissociation_enthalpy_kcal_per_mol": 113.0}
{"bond": "C-H", "radicals_formed": "C=COC(=O)[CH]C1CO1 + [H] (hydrogen atom)", "bond_dissociation_enthalpy_kcal_per_mol": 92.3}
{"bond": "C-H", "radicals_formed": "C=COC(=O)C[C]1CO1 + [H] (hydrogen atom)", "bond_dissociation_enthalpy_kcal_per_mol": 103.8}
{"bond": "C-H", "radicals_formed": "C=COC(=O)CC1[CH]O1 + [H] (hydrogen atom)", "bond_dissociation_enthalpy_kcal_per_mol": 103.8}

C=COC(=O)CCC:

{"bond": "C-O", "radicals_formed": "[CH]=C (vinyl radical) + CCCC([O])=O", "bond_dissociation_enthalpy_kcal_per_mol": 100.6}
{"bond": "C-O", "radicals_formed": "C=C[O] + CCC[C]=O", "bond_dissociation_enthalpy_kcal_per_mol": 76.3}
{"bond": "C-C", "radicals_formed": "C=CO[C]=O + [CH2]CC", "bond_dissociation_enthalpy_kcal_per_mol": 94.1}
{"bond": "C-C", "radicals_formed": "[CH2]C(=O)OC=C + [CH2]C (ethyl radical)", "bond_dissociation_enthalpy_kcal_per_mol": 85.4}
{"bond": "C-C", "radicals_formed": "[CH2]CC(=O)OC=C + [CH3] (methyl radical)", "bond_dissociation_enthalpy_kcal_per_mol": 89.8}
{"bond": "C-H", "radicals_formed": "[CH]=COC(=O)CCC + [H] (hydrogen atom)", "bond_dissociation_enthalpy_kcal_per_mol": 114.1}
{"bond": "C-H", "radicals_formed": "C=[C]OC(=O)CCC + [H] (hydrogen atom)", "bond_dissociation_enthalpy_kcal_per_mol": 112.8}
{"bond": "C-H", "radicals_formed": "C=COC(=O)[CH]CC + [H] (hydrogen atom)", "bond_dissociation_enthalpy_kcal_per_mol": 93.8}
{"bond": "C-H", "radicals_formed": "C=COC(=O)C[CH]C + [H] (hydrogen atom)", "bond_dissociation_enthalpy_kcal_per_mol": 99.1}
{"bond": "C-H", "radicals_formed": "[CH2]CCC(=O)OC=C + [H] (hydrogen atom)", "bond_dissociation_enthalpy_kcal_per_mol": 101.6}

C=COC(=O)CCC(=O)O:

{"bond": "C-O", "radicals_formed": "[CH]=C (vinyl radical) + [O]C(=O)CCC(=O)O", "bond_dissociation_enthalpy_kcal_per_mol": 101.7}
{"bond": "C-O", "radicals_formed": "C=C[O] + O=[C]CCC(=O)O", "bond_dissociation_enthalpy_kcal_per_mol": 77.2}
{"bond": "C-C", "radicals_formed": "C=CO[C]=O + [CH2]CC(=O)O", "bond_dissociation_enthalpy_kcal_per_mol": 94.6}
{"bond": "C-C", "radicals_formed": "[CH2]C(=O)OC=C + [CH2]C(=O)O", "bond_dissociation_enthalpy_kcal_per_mol": 83.2}
{"bond": "C-C", "radicals_formed": "[CH2]CC(=O)OC=C + O=[C]O", "bond_dissociation_enthalpy_kcal_per_mol": 93.8}
{"bond": "C-O", "radicals_formed": "C=COC(=O)CC[C]=O + [OH] (hydroxyl radical)", "bond_dissociation_enthalpy_kcal_per_mol": 110.3}
{"bond": "C-H", "radicals_formed": "[CH]=COC(=O)CCC(=O)O + [H] (hydrogen atom)", "bond_dissociation_enthalpy_kcal_per_mol": 114.9}
{"bond": "C-H", "radicals_formed": "C=[C]OC(=O)CCC(=O)O + [H] (hydrogen atom)", "bond_dissociation_enthalpy_kcal_per_mol": 113.1}
{"bond": "C-H", "radicals_formed": "C=COC(=O)[CH]CC(=O)O + [H] (hydrogen atom)", "bond_dissociation_enthalpy_kcal_per_mol": 95.3}
{"bond": "C-H", "radicals_formed": "C=COC(=O)C[CH]C(=O)O + [H] (hydrogen atom)", "bond_dissociation_enthalpy_kcal_per_mol": 95.7}
{"bond": "O-H", "radicals_formed": "C=COC(=O)CCC([O])=O + [H] (hydrogen atom)", "bond_dissociation_enthalpy_kcal_per_mol": 110.7}

C=COC(=O)CCC(C)=O:

{"bond": "C-O", "radicals_formed": "[CH]=C (vinyl radical) + CC(=O)CCC([O])=O", "bond_dissociation_enthalpy_kcal_per_mol": 101.5}
{"bond": "C-O", "radicals_formed": "C=C[O] + CC(=O)CC[C]=O", "bond_dissociation_enthalpy_kcal_per_mol": 77.1}
{"bond": "C-C", "radicals_formed": "C=CO[C]=O + [CH2]CC(C)=O", "bond_dissociation_enthalpy_kcal_per_mol": 95.3}
{"bond": "C-C", "radicals_formed": "[CH2]C(=O)OC=C + [CH2]C(C)=O", "bond_dissociation_enthalpy_kcal_per_mol": 81.9}
{"bond": "C-C", "radicals_formed": "[CH2]CC(=O)OC=C + C[C]=O (acetyl radical)", "bond_dissociation_enthalpy_kcal_per_mol": 85.1}
{"bond": "C-C", "radicals_formed": "C=COC(=O)CC[C]=O + [CH3] (methyl radical)", "bond_dissociation_enthalpy_kcal_per_mol": 86.1}
{"bond": "C-H", "radicals_formed": "[CH]=COC(=O)CCC(C)=O + [H] (hydrogen atom)", "bond_dissociation_enthalpy_kcal_per_mol": 114.2}
{"bond": "C-H", "radicals_formed": "C=[C]OC(=O)CCC(C)=O + [H] (hydrogen atom)", "bond_dissociation_enthalpy_kcal_per_mol": 113.0}
{"bond": "C-H", "radicals_formed": "C=COC(=O)[CH]CC(C)=O + [H] (hydrogen atom)", "bond_dissociation_enthalpy_kcal_per_mol": 95.3}
{"bond": "C-H", "radicals_formed": "C=COC(=O)C[CH]C(C)=O + [H] (hydrogen atom)", "bond_dissociation_enthalpy_kcal_per_mol": 93.8}
{"bond": "C-H", "radicals_formed": "[CH2]C(=O)CCC(=O)OC=C + [H] (hydrogen atom)", "bond_dissociation_enthalpy_kcal_per_mol": 96.7}

C=COC(=O)CCN:

{"bond": "C-O", "radicals_formed": "[CH]=C (vinyl radical) + NCCC([O])=O", "bond_dissociation_enthalpy_kcal_per_mol": 101.3}
{"bond": "C-O", "radicals_formed": "C=C[O] + NCC[C]=O", "bond_dissociation_enthalpy_kcal_per_mol": 76.8}
{"bond": "C-C", "radicals_formed": "C=CO[C]=O + [CH2]CN", "bond_dissociation_enthalpy_kcal_per_mol": 95.5}
{"bond": "C-C", "radicals_formed": "[CH2]C(=O)OC=C + [CH2]N", "bond_dissociation_enthalpy_kcal_per_mol": 80.0}
{"bond": "C-N", "radicals_formed": "[CH2]CC(=O)OC=C + [NH2] (amino radical)", "bond_dissociation_enthalpy_kcal_per_mol": 87.0}
{"bond": "C-H", "radicals_formed": "[CH]=COC(=O)CCN + [H] (hydrogen atom)", "bond_dissociation_enthalpy_kcal_per_mol": 114.2}
{"bond": "C-H", "radicals_formed": "C=[C]OC(=O)CCN + [H] (hydrogen atom)", "bond_dissociation_enthalpy_kcal_per_mol": 112.8}
{"bond": "C-H", "radicals_formed": "C=COC(=O)[CH]CN + [H] (hydrogen atom)", "bond_dissociation_enthalpy_kcal_per_mol": 95.1}
{"bond": "C-H", "radicals_formed": "C=COC(=O)C[CH]N + [H] (hydrogen atom)", "bond_dissociation_enthalpy_kcal_per_mol": 92.2}
{"bond": "N-H", "radicals_formed": "C=COC(=O)CC[NH] + [H] (hydrogen atom)", "bond_dissociation_enthalpy_kcal_per_mol": 101.0}

C=COC(=O)CCO:

{"bond": "C-O", "radicals_formed": "[CH]=C (vinyl radical) + [O]C(=O)CCO", "bond_dissociation_enthalpy_kcal_per_mol": 102.2}
{"bond": "C-O", "radicals_formed": "C=C[O] + O=[C]CCO", "bond_dissociation_enthalpy_kcal_per_mol": 77.2}
{"bond": "C-C", "radicals_formed": "C=CO[C]=O + [CH2]CO", "bond_dissociation_enthalpy_kcal_per_mol": 96.1}
{"bond": "C-C", "radicals_formed": "[CH2]C(=O)OC=C + [CH2]O", "bond_dissociation_enthalpy_kcal_per_mol": 84.9}
{"bond": "C-O", "radicals_formed": "[CH2]CC(=O)OC=C + [OH] (hydroxyl radical)", "bond_dissociation_enthalpy_kcal_per_mol": 96.1}
{"bond": "C-H", "radicals_formed": "[CH]=COC(=O)CCO + [H] (hydrogen atom)", "bond_dissociation_enthalpy_kcal_per_mol": 114.9}
{"bond": "C-H", "radicals_formed": "C=[C]OC(=O)CCO + [H] (hydrogen atom)", "bond_dissociation_enthalpy_kcal_per_mol": 113.1}
{"bond": "C-H", "radicals_formed": "C=COC(=O)[CH]CO + [H] (hydrogen atom)", "bond_dissociation_enthalpy_kcal_per_mol": 96.0}
{"bond": "C-H", "radicals_formed": "C=COC(=O)C[CH]O + [H] (hydrogen atom)", "bond_dissociation_enthalpy_kcal_per_mol": 95.2}
{"bond": "O-H", "radicals_formed": "C=COC(=O)CC[O] + [H] (hydrogen atom)", "bond_dissociation_enthalpy_kcal_per_mol": 107.8}